# Conformers, calculated (isolated molecules, atoms numbered as in the SMILES, hydrogens last, machine-learned potential, ±0.004 eV)

## N#Cc1ccc(NC(=S)NF)cc1

{"conformer": "1", "shape": "C5-C6-N7-C8 -175°; C6-N7-C8-S9 -2°; N7-C8-N10-F11 -29°", "delta_e_ev": 0.000}
{"conformer": "2", "shape": "C5-C6-N7-C8 -161°; C6-N7-C8-S9 -159°; N7-C8-N10-F11 43°", "delta_e_ev": 0.131}
{"conformer": "3", "shape": "C5-C6-N7-C8 -35°; C6-N7-C8-S9 179°; N7-C8-N10-F11 -166°", "delta_e_ev": 0.315}
{"conformer": "4", "shape": "C5-C6-N7-C8 -24°; C6-N7-C8-S9 -10°; N7-C8-N10-F11 176°", "delta_e_ev": 0.330}

## CC(=O)NCN(C)[C@H]1CC[C@H]2CO[C@H]2C1

{"conformer": "1", "shape": "C1-C2-N4-C5 -179°; C2-N4-C5-N6 102°; N4-C5-N6-C7 166°; C5-N6-C8-C9 164°", "delta_e_ev": 0.000}
{"conformer": "2", "shape": "C1-C2-N4-C5 176°; C2-N4-C5-N6 -109°; N4-C5-N6-C7 74°; C5-N6-C8-C9 -53°", "delta_e_ev": 0.042}
{"conformer": "3", "shape": "C1-C2-N4-C5 173°; C2-N4-C5-N6 -108°; N4-C5-N6-C7 74°; C5-N6-C8-C9 169°", "delta_e_ev": 0.044}
{"conformer": "4", "shape": "C1-C2-N4-C5 178°; C2-N4-C5-N6 -98°; N4-C5-N6-C7 67°; C5-N6-C8-C9 -169°", "delta_e_ev": 0.046}
{"conformer": "5", "shape": "C1-C2-N4-C5 -178°; C2-N4-C5-N6 -98°; N4-C5-N6-C7 63°; C5-N6-C8-C9 86°", "delta_e_ev": 0.063}